Enthalpies of homolysis (computed, isolated molecules, 298.15 K, ±2 kJ/mol)

**CC(C)(C)c1ccc(-c2ccccc2)nc1**

{"bond": "C-C", "radicals_formed": "CC(C)(C)c1cc[c]nc1 + [c]1ccccc1 (phenyl radical)", "enthalpy_of_homolysis_kj_per_mol": 477.8}
{"bond": "C-H", "radicals_formed": "CC(C)(C)c1ccc(-c2cc[c]cc2)nc1 + [H] (hydrogen atom)", "enthalpy_of_homolysis_kj_per_mol": 471.9}
{"bond": "C-H", "radicals_formed": "CC(C)(C)c1ccc(-c2c[c]ccc2)nc1 + [H] (hydrogen atom)", "enthalpy_of_homolysis_kj_per_mol": 470.3}
{"bond": "C-H", "radicals_formed": "CC(C)(C)c1ccc(-c2[c]cccc2)nc1 + [H] (hydrogen atom)", "enthalpy_of_homolysis_kj_per_mol": 465.6}
{"bond": "C-H", "radicals_formed": "CC(C)(C)c1c[c]c(-c2ccccc2)nc1 + [H] (hydrogen atom)", "enthalpy_of_homolysis_kj_per_mol": 465.2}
{"bond": "C-H", "radicals_formed": "CC(C)(C)c1[c]cc(-c2ccccc2)nc1 + [H] (hydrogen atom)", "enthalpy_of_homolysis_kj_per_mol": 463.5}
{"bond": "C-H", "radicals_formed": "CC(C)(C)c1[c]nc(-c2ccccc2)cc1 + [H] (hydrogen atom)", "enthalpy_of_homolysis_kj_per_mol": 439.1}
{"bond": "C-H", "radicals_formed": "[CH2]C(C)(C)c1ccc(-c2ccccc2)nc1 + [H] (hydrogen atom)", "enthalpy_of_homolysis_kj_per_mol": 428.9}
{"bond": "C-C", "radicals_formed": "C[C](C)C (tert-butyl radical) + [c]1ccc(-c2ccccc2)nc1", "enthalpy_of_homolysis_kj_per_mol": 416.8}
{"bond": "C-C", "radicals_formed": "[CH3] (methyl radical) + C[C](C)c1ccc(-c2ccccc2)nc1", "enthalpy_of_homolysis_kj_per_mol": 314.0}

**CC(C)(C)c1ccc(Br)cn1**

{"bond": "C-H", "radicals_formed": "CC(C)(C)c1c[c]c(Br)cn1 + [H] (hydrogen atom)", "enthalpy_of_homolysis_kj_per_mol": 473.1}
{"bond": "C-H", "radicals_formed": "CC(C)(C)c1[c]cc(Br)cn1 + [H] (hydrogen atom)", "enthalpy_of_homolysis_kj_per_mol": 467.1}
{"bond": "C-H", "radicals_formed": "CC(C)(C)c1ccc(Br)[c]n1 + [H] (hydrogen atom)", "enthalpy_of_homolysis_kj_per_mol": 450.5}
{"bond": "C-H", "radicals_formed": "[CH2]C(C)(C)c1ccc(Br)cn1 + [H] (hydrogen atom)", "enthalpy_of_homolysis_kj_per_mol": 428.5}
{"bond": "C-C", "radicals_formed": "C[C](C)C (tert-butyl radical) + Brc1cc[c]nc1", "enthalpy_of_homolysis_kj_per_mol": 405.8}
{"bond": "C-Br", "radicals_formed": "CC(C)(C)c1cc[c]cn1 + [Br] (bromine atom)", "enthalpy_of_homolysis_kj_per_mol": 344.5}
{"bond": "C-C", "radicals_formed": "[CH3] (methyl radical) + C[C](C)c1ccc(Br)cn1", "enthalpy_of_homolysis_kj_per_mol": 316.8}

**CC(C)(C)c1ccc(Br)nc1**

{"bond": "C-H", "radicals_formed": "CC(C)(C)c1c[c]c(Br)nc1 + [H] (hydrogen atom)", "enthalpy_of_homolysis_kj_per_mol": 476.5}
{"bond": "C-H", "radicals_formed": "CC(C)(C)c1[c]cc(Br)nc1 + [H] (hydrogen atom)", "enthalpy_of_homolysis_kj_per_mol": 464.9}
{"bond": "C-H", "radicals_formed": "CC(C)(C)c1[c]nc(Br)cc1 + [H] (hydrogen atom)", "enthalpy_of_homolysis_kj_per_mol": 446.1}
{"bond": "C-H", "radicals_formed": "[CH2]C(C)(C)c1ccc(Br)nc1 + [H] (hydrogen atom)", "enthalpy_of_homolysis_kj_per_mol": 429.1}
{"bond": "C-C", "radicals_formed": "C[C](C)C (tert-butyl radical) + Brc1cc[c]cn1", "enthalpy_of_homolysis_kj_per_mol": 419.5}
{"bond": "C-Br", "radicals_formed": "CC(C)(C)c1cc[c]nc1 + [Br] (bromine atom)", "enthalpy_of_homolysis_kj_per_mol": 325.9}
{"bond": "C-C", "radicals_formed": "[CH3] (methyl radical) + C[C](C)c1ccc(Br)nc1", "enthalpy_of_homolysis_kj_per_mol": 318.2}

**CC(C)(C)c1ccc(C#N)cn1**

{"bond": "C-C", "radicals_formed": "CC(C)(C)c1cc[c]cn1 + [C]#N", "enthalpy_of_homolysis_kj_per_mol": 560.1}
{"bond": "C-H", "radicals_formed": "CC(C)(C)c1c[c]c(C#N)cn1 + [H] (hydrogen atom)", "enthalpy_of_homolysis_kj_per_mol": 474.8}
{"bond": "C-H", "radicals_formed": "CC(C)(C)c1[c]cc(C#N)cn1 + [H] (hydrogen atom)", "enthalpy_of_homolysis_kj_per_mol": 470.2}
{"bond": "C-H", "radicals_formed": "CC(C)(C)c1ccc(C#N)[c]n1 + [H] (hydrogen atom)", "enthalpy_of_homolysis_kj_per_mol": 450.8}
{"bond": "C-H", "radicals_formed": "[CH2]C(C)(C)c1ccc(C#N)cn1 + [H] (hydrogen atom)", "enthalpy_of_homolysis_kj_per_mol": 428.2}
{"bond": "C-C", "radicals_formed": "C[C](C)C (tert-butyl radical) + N#Cc1cc[c]nc1", "enthalpy_of_homolysis_kj_per_mol": 407.9}
{"bond": "C-C", "radicals_formed": "[CH3] (methyl radical) + C[C](C)c1ccc(C#N)cn1", "enthalpy_of_homolysis_kj_per_mol": 313.1}